Calculated tautomeric equilibria (gas phase, 298.15 K, machine-learned potential, ±1.5 kJ/mol)

| tautomer A | tautomer B | ΔH (A to B) (kJ/mol) | ΔG (A to B) (kJ/mol) | B at equilibrium (%) |
| --- | --- | --- | --- | --- |
| O=C(C=C(O)O)O[SiH3] | O=C(O)CC(=O)O[SiH3] | -26.0 | -29.9 | >99 |
| O=C(O)C=C(O)O[SiH3] | O=C(O)CC(=O)O[SiH3] | -42.9 | -46.1 | >99 |